# Calculated acidities (gas phase, 298.15 K, ±1.8 kJ/mol)

## CCNCC(C)=O

ion formed: atom; deprotonation enthalpy (kJ/mol)
[CH2-]C(=O)CNCC: C; 1520
CCN[CH-]C(C)=O: C; 1522
CC[N-]CC(C)=O: N; 1592

## CCNCC(F)(F)F

CC[N-]CC(F)(F)F: N; 1582

## CCNCC1CC1

CC[N-]CC1CC1: N; 1630